# Reaction energies, computed (isolated molecules, 298.15 K, machine-learned potential, ±0.5 kcal/mol)

reaction: type | reaction enthalpy (kcal/mol) | Gibbs energy of reaction (kcal/mol)
- NC(Cl)OCCl + Cl → NCOCCl + ClCl: reverse of the chlorination of a saturated carbon | 32.9 | 32.1
- NCOCO + Cl → NCOCCl + O: reverse of the exchange of chlorine for hydroxyl | -1.5 | -2.4
- NCOC(Cl)Cl + Cl → NCOCCl + ClCl: reverse of the chlorination of a saturated carbon | 28.4 | 27.8
- ClC[SiH2]Cl + Cl → C[SiH2]Cl + ClCl: reverse of the chlorination of a saturated carbon | 23.5 | 23.3
- CC(O)c1cccc(O)n1 → C=Cc1cccc(O)n1 + O: reverse of the addition of water to the C=C bond | 10.5 | -0.8
- C=Cc1nc(O)ccc1[N+](=O)[O-] + O → C=Cc1cccc(O)n1 + O[N+](=O)[O-]: reverse of the nitration of the aromatic ring with nitric acid | 25.3 | 24.1
- Oc1cccc(C(Br)CBr)n1 → C=Cc1cccc(O)n1 + BrBr: reverse of the addition of bromine to the C=C bond | 26.5 | 15.2
- O=C1NC(Cl)C1F + Cl → O=C1NCC1F + ClCl: reverse of the chlorination of a saturated carbon | 30.0 | 29.5
- O=C1NCC1(F)Cl + Cl → O=C1NCC1F + ClCl: reverse of the chlorination of a saturated carbon | 29.3 | 28.6